Computed bond strengths (gas phase, 298.15 K, machine-learned potential, ±0.5 kcal/mol)

O=C(O)c1cccc(CCl)c1

bond,radicals formed,bond dissociation enthalpy (kcal/mol)
C-Cl,[CH2]c1cccc(C(=O)O)c1 + [Cl] (chlorine atom),71.5
C-H,O=C(O)c1cccc([CH]Cl)c1 + [H] (hydrogen atom),86.5
C-C,O=C(O)c1c[c]ccc1 + [CH2]Cl,100.8
C-C,O=[C]O + ClCc1c[c]ccc1,106.7
C-O,O=[C]c1cccc(CCl)c1 + [OH] (hydroxyl radical),109.8
O-H,[O]C(=O)c1cccc(CCl)c1 + [H] (hydrogen atom),109.8
C-H,O=C(O)c1c[c]cc(CCl)c1 + [H] (hydrogen atom),113.3
C-H,O=C(O)c1cc[c]c(CCl)c1 + [H] (hydrogen atom),113.3
C-H,O=C(O)c1[c]ccc(CCl)c1 + [H] (hydrogen atom),114.2
C-H,O=C(O)c1[c]c(CCl)ccc1 + [H] (hydrogen atom),114.3

O=C(O)c1cccc(Cc2ccccc2)c1

bond,radicals formed,bond dissociation enthalpy (kcal/mol)
C-H,O=C(O)c1cccc([CH]c2ccccc2)c1 + [H] (hydrogen atom),83.4
C-C,[CH2]c1cccc(C(=O)O)c1 + [c]1ccccc1 (phenyl radical),90.9
C-C,O=C(O)c1c[c]ccc1 + [CH2]c1ccccc1 (benzyl radical),91.2
C-C,O=[C]O + [c]1cccc(Cc2ccccc2)c1,106.9
O-H,[O]C(=O)c1cccc(Cc2ccccc2)c1 + [H] (hydrogen atom),109.3
C-O,O=[C]c1cccc(Cc2ccccc2)c1 + [OH] (hydroxyl radical),109.5
C-H,O=C(O)c1cccc(Cc2c[c]ccc2)c1 + [H] (hydrogen atom),112.6
C-H,O=C(O)c1cccc(Cc2[c]cccc2)c1 + [H] (hydrogen atom),112.6
C-H,O=C(O)c1c[c]cc(Cc2ccccc2)c1 + [H] (hydrogen atom),112.9
C-H,O=C(O)c1cc[c]c(Cc2ccccc2)c1 + [H] (hydrogen atom),112.9
C-H,O=C(O)c1cccc(Cc2cc[c]cc2)c1 + [H] (hydrogen atom),112.9
C-H,O=C(O)c1[c]c(Cc2ccccc2)ccc1 + [H] (hydrogen atom),113.8
C-H,O=C(O)c1[c]ccc(Cc2ccccc2)c1 + [H] (hydrogen atom),114.1

O=C(O)c1cccc(Cl)c1

bond,radicals formed,bond dissociation enthalpy (kcal/mol)
C-Cl,O=C(O)c1c[c]ccc1 + [Cl] (chlorine atom),96.6
C-C,O=[C]O + Clc1c[c]ccc1,106.3
C-O,O=[C]c1cccc(Cl)c1 + [OH] (hydroxyl radical),109.8
O-H,[O]C(=O)c1cccc(Cl)c1 + [H] (hydrogen atom),110.0
C-H,O=C(O)c1c[c]cc(Cl)c1 + [H] (hydrogen atom),113.3
C-H,O=C(O)c1cc[c]c(Cl)c1 + [H] (hydrogen atom),114.6
C-H,O=C(O)c1[c]ccc(Cl)c1 + [H] (hydrogen atom),114.7
C-H,O=C(O)c1[c]c(Cl)ccc1 + [H] (hydrogen atom),115.6

O=C(O)c1cccc([N+](=O)[O-])c1

bond,radicals formed,bond dissociation enthalpy (kcal/mol)
C-N,O=C(O)c1c[c]ccc1 + O=[N+][O-],72.6
C-C,O=[C]O + O=[N+]([O-])c1c[c]ccc1,106.3
C-O,O=[C]c1cccc([N+](=O)[O-])c1 + [OH] (hydroxyl radical),110.3
O-H,[O]C(=O)c1cccc([N+](=O)[O-])c1 + [H] (hydrogen atom),110.8
C-H,O=C(O)c1c[c]cc([N+](=O)[O-])c1 + [H] (hydrogen atom),113.9
C-H,O=C(O)c1[c]ccc([N+](=O)[O-])c1 + [H] (hydrogen atom),114.8
C-H,O=C(O)c1cc[c]c([N+](=O)[O-])c1 + [H] (hydrogen atom),115.8
C-H,O=C(O)c1[c]c([N+](=O)[O-])ccc1 + [H] (hydrogen atom),116.8

O=Cc1cccc(Br)c1

bond,radicals formed,bond dissociation enthalpy (kcal/mol)
C-Br,O=Cc1c[c]ccc1 + [Br] (bromine atom),81.6
C-H,O=[C]c1cccc(Br)c1 + [H] (hydrogen atom),91.1
C-C,[CH]=O (formyl radical) + Brc1c[c]ccc1,98.4
C-H,O=Cc1c[c]cc(Br)c1 + [H] (hydrogen atom),113.0
C-H,O=Cc1[c]ccc(Br)c1 + [H] (hydrogen atom),114.1
C-H,O=Cc1cc[c]c(Br)c1 + [H] (hydrogen atom),114.2
C-H,O=Cc1[c]c(Br)ccc1 + [H] (hydrogen atom),114.7

O=Cc1cccc(CO)c1

bond,radicals formed,bond dissociation enthalpy (kcal/mol)
C-O,[CH2]c1cccc(C=O)c1 + [OH] (hydroxyl radical),81.4
C-H,O=Cc1cccc([CH]O)c1 + [H] (hydrogen atom),83.0
C-H,O=[C]c1cccc(CO)c1 + [H] (hydrogen atom),91.0
C-C,[CH]=O (formyl radical) + OCc1c[c]ccc1,99.0
C-C,O=Cc1c[c]ccc1 + [CH2]O,99.3
O-H,[O]Cc1cccc(C=O)c1 + [H] (hydrogen atom),105.2
C-H,O=Cc1c[c]cc(CO)c1 + [H] (hydrogen atom),113.0
C-H,O=Cc1cc[c]c(CO)c1 + [H] (hydrogen atom),113.1
C-H,O=Cc1[c]c(CO)ccc1 + [H] (hydrogen atom),113.5
C-H,O=Cc1[c]ccc(CO)c1 + [H] (hydrogen atom),113.6

O=Cc1cccc(S)c1

bond,radicals formed,bond dissociation enthalpy (kcal/mol)
S-H,O=Cc1cccc([S])c1 + [H] (hydrogen atom),81.3
C-S,O=Cc1c[c]ccc1 + [SH] (sulfanyl radical),87.8
C-H,O=[C]c1cccc(S)c1 + [H] (hydrogen atom),91.1
C-C,[CH]=O (formyl radical) + Sc1c[c]ccc1,98.9
C-H,O=Cc1c[c]cc(S)c1 + [H] (hydrogen atom),113.1
C-H,O=Cc1cc[c]c(S)c1 + [H] (hydrogen atom),113.3
C-H,O=Cc1[c]ccc(S)c1 + [H] (hydrogen atom),114.1
C-H,O=Cc1[c]c(S)ccc1 + [H] (hydrogen atom),114.4

O=Cc1cccc([N+](=O)[O-])c1

bond,radicals formed,bond dissociation enthalpy (kcal/mol)
C-N,O=Cc1c[c]ccc1 + O=[N+][O-],72.4
C-H,O=[C]c1cccc([N+](=O)[O-])c1 + [H] (hydrogen atom),91.6
C-C,[CH]=O (formyl radical) + O=[N+]([O-])c1c[c]ccc1,98.4
C-H,O=Cc1c[c]cc([N+](=O)[O-])c1 + [H] (hydrogen atom),113.7
C-H,O=Cc1[c]ccc([N+](=O)[O-])c1 + [H] (hydrogen atom),114.5
C-H,O=Cc1cc[c]c([N+](=O)[O-])c1 + [H] (hydrogen atom),115.8
C-H,O=Cc1[c]c([N+](=O)[O-])ccc1 + [H] (hydrogen atom),116.3